Isomers, calculated (gas phase, 298.15 K)

C6H8N2O6 (±1 kJ/mol):

isomer: ΔH relative to the lowest isomer listed (kJ/mol)
C/C(=N\O)[C@H]1O[C@@H](C=O)[C@H]([N+](=O)[O-])O1: 0.0
C/C(=N\O)[C@H]1O[C@H](C=O)[C@H]([N+](=O)[O-])O1: 7.5
C/C(=N/O)[C@H]1O[C@H](C=O)[C@@H]([N+](=O)[O-])O1: 12.8
C/C(=N/O)[C@@H]1O[C@H](C=O)[C@H]([N+](=O)[O-])O1: 17.5

C9H10N2O3 (±1 kJ/mol):

Nc1ccc(CO/C=C/[N+](=O)[O-])cc1: 0.0
Nc1ccc(CO/C=C\[N+](=O)[O-])cc1: 17.1

C9H8F3NO2 (±3 kJ/mol):

O=C(CC(F)(F)F)Nc1cccc(O)c1: 0.0
O=C(NCC(F)(F)F)c1cccc(O)c1: 0.5
O=C(N[C@H](O)C(F)(F)F)c1ccccc1: 6.4
Nc1cccc(C(=O)OCC(F)(F)F)c1: 10.5
FC(F)(F)Oc1nccc2c1OCCC2: 79.4
O[C@H](/C=C/c1ccncc1)OC(F)(F)F: 116.4

C13H23NOS (±1.1 kJ/mol):

C[C@H]([C@H]1C[C@H]2CC[C@H](S)[C@H]2C1)[C@@H]1CCNO1: 0.0
C[C@H]([C@H]1C[C@@H]2CC[C@@H](S)[C@@H]2C1)[C@@H]1CCNO1: 2.7
C[C@H]([C@H]1C[C@H]2CC[C@@H](S)[C@@H]2C1)[C@H]1CCNO1: 34.2
C[C@H]([C@H]1C[C@H]2CC[C@H](S)[C@@H]2C1)[C@H]1CCNO1: 37.0